## Calculated heats of reaction (gas phase, 298.15 K, ±0.6 kcal/mol)

reaction: type | ΔH (kcal/mol)
- CN(C)C1CCNC1 + chlorine, ClCl ⇌ CN(C)C1CNC(Cl)C1 + hydrogen chloride, Cl: chlorination of a saturated carbon | -37.0